Enthalpies of homolysis, computed (gas phase, 298.15 K, some bonds left out, machine-learned potential, ±2 kJ/mol):

C[Si](C)(C)C1CCC(=O)N1

bond: radicals formed; enthalpy of homolysis (kJ/mol)
- C-Si: [CH3] (methyl radical) + C[Si](C)C1CCC(=O)N1; 389.1
- C-Si: C[Si](C)C + O=C1CC[CH]N1; 339.3
- C-H: [CH2][Si](C)(C)C1CCC(=O)N1 + [H] (hydrogen atom); 422.6
- C-H: C[Si](C)(C)[C]1CCC(=O)N1 + [H] (hydrogen atom); 359.3
- C-H: C[Si](C)(C)C1[CH]CC(=O)N1 + [H] (hydrogen atom); 401.5
- C-H: C[Si](C)(C)C1C[CH]C(=O)N1 + [H] (hydrogen atom); 398.5
- N-H: C[Si](C)(C)C1CCC(=O)[N]1 + [H] (hydrogen atom); 422.7

N#CCCN=[N+]=[N-]

- C-C: [C]#N + [CH2]CN=[N+]=[N-]; 502.7
- C-C: [CH2]C#N + [CH2]N=[N+]=[N-]; 307.4
- C-N: [CH2]CC#N + [N]=[N+]=[N-]; 300.2
- C-H: N#C[CH]CN=[N+]=[N-] + [H] (hydrogen atom); 394.8
- C-H: N#CC[CH]N=[N+]=[N-] + [H] (hydrogen atom); 384.9

Cc1noc(N(O)C=NO)n1

- C-C: [CH3] (methyl radical) + ON=CN(O)c1n[c]no1; 474.7
- C-N: Cc1n[c]on1 + O[N]C=NO; 343.3
- N-O: Cc1noc([N]C=NO)n1 + [OH] (hydroxyl radical); 179.9
- N-O: Cc1noc(N(O)C=[N])n1 + [OH] (hydroxyl radical); 266.7
- C-H: [CH2]c1noc(N(O)C=NO)n1 + [H] (hydrogen atom); 394.9
- O-H: Cc1noc(N([O])C=NO)n1 + [H] (hydrogen atom); 330.7
- C-H: Cc1noc(N(O)[C]=NO)n1 + [H] (hydrogen atom); 451.8
- O-H: Cc1noc(N(O)C=N[O])n1 + [H] (hydrogen atom); 364.4

O=C(O)CNC(=O)CCc1ccccc1

- C-O: O=[C]CNC(=O)CCc1ccccc1 + [OH] (hydroxyl radical); 459.3
- C-C: O=[C]O + [CH2]NC(=O)CCc1ccccc1; 359.1
- C-N: [CH2]C(=O)O + [NH]C(=O)CCc1ccccc1; 386.0
- C-N: [NH]CC(=O)O + O=[C]CCc1ccccc1; 407.3
- C-C: O=[C]NCC(=O)O + [CH2]Cc1ccccc1; 375.9
- C-C: [CH2]C(=O)NCC(=O)O + [CH2]c1ccccc1 (benzyl radical); 312.8
- C-C: [CH2]CC(=O)NCC(=O)O + [c]1ccccc1 (phenyl radical); 433.5
- O-H: [O]C(=O)CNC(=O)CCc1ccccc1 + [H] (hydrogen atom); 464.2
- C-H: O=C(O)[CH]NC(=O)CCc1ccccc1 + [H] (hydrogen atom); 349.2
- N-H: O=C(O)C[N]C(=O)CCc1ccccc1 + [H] (hydrogen atom); 456.9
- C-H: O=C(O)CNC(=O)[CH]Cc1ccccc1 + [H] (hydrogen atom); 398.0
- C-H: O=C(O)CNC(=O)C[CH]c1ccccc1 + [H] (hydrogen atom); 371.0
- C-H: O=C(O)CNC(=O)CCc1[c]cccc1 + [H] (hydrogen atom); 470.3
- C-H: O=C(O)CNC(=O)CCc1c[c]ccc1 + [H] (hydrogen atom); 468.0
- C-H: O=C(O)CNC(=O)CCc1cc[c]cc1 + [H] (hydrogen atom); 469.1

CC(C)(C)C1C=CCCC1F

- C-C: [CH3] (methyl radical) + C[C](C)C1C=CCCC1F; 354.1
- C-C: C[C](C)C (tert-butyl radical) + FC1[CH]C=CCC1; 288.8
- C-F: CC(C)(C)C1[CH]CCC=C1 + [F] (fluorine atom); 475.6
- C-H: [CH2]C(C)(C)C1C=CCCC1F + [H] (hydrogen atom); 424.7
- C-H: CC(C)(C)[C]1C=CCCC1F + [H] (hydrogen atom); 348.1
- C-H: CC(C)(C)C1[C]=CCCC1F + [H] (hydrogen atom); 453.4
- C-H: CC(C)(C)C1C=[C]CCC1F + [H] (hydrogen atom); 458.9
- C-H: CC(C)(C)C1C=C[CH]CC1F + [H] (hydrogen atom); 354.5
- C-H: CC(C)(C)C1C=CC[CH]C1F + [H] (hydrogen atom); 415.9
- C-H: CC(C)(C)C1C=CCC[C]1F + [H] (hydrogen atom); 406.6

C=Cc1nc(C)cs1

- C-C: [CH]=C (vinyl radical) + Cc1cs[c]n1; 488.5
- C-C: C=Cc1n[c]cs1 + [CH3] (methyl radical); 447.8
- C-H: [CH]=Cc1nc(C)cs1 + [H] (hydrogen atom); 471.0
- C-H: C=[C]c1nc(C)cs1 + [H] (hydrogen atom); 436.5
- C-H: [CH2]c1csc(C=C)n1 + [H] (hydrogen atom); 378.4
- C-H: C=Cc1nc(C)[c]s1 + [H] (hydrogen atom); 494.3

CSCC(Cl)[N+](=O)[O-]

- C-S: [CH3] (methyl radical) + O=[N+]([O-])C(Cl)C[S]; 312.8
- C-S: C[S] + [CH2]C(Cl)[N+](=O)[O-]; 308.2
- C-C: [CH2]SC + O=[N+]([O-])[CH]Cl; 330.0
- C-Cl: CSC[CH][N+](=O)[O-] + [Cl] (chlorine atom); 314.9
- C-H: [CH2]SCC(Cl)[N+](=O)[O-] + [H] (hydrogen atom); 396.2
- C-H: CS[CH]C(Cl)[N+](=O)[O-] + [H] (hydrogen atom); 387.3
- C-H: CSC[C](Cl)[N+](=O)[O-] + [H] (hydrogen atom); 388.0
- C-N: CSC[CH]Cl + O=[N+][O-]; 223.4

COC(=O)c1cccc2cc(C)[nH]c12

- C-O: [CH3] (methyl radical) + Cc1cc2cccc(C([O])=O)c2[nH]1; 372.5
- C-O: C[O] (methoxy radical) + Cc1cc2cccc([C]=O)c2[nH]1; 422.7
- C-C: CO[C]=O + Cc1cc2ccc[c]c2[nH]1; 474.9
- C-C: COC(=O)c1cccc2c[c][nH]c12 + [CH3] (methyl radical); 467.5
- C-H: [CH2]OC(=O)c1cccc2cc(C)[nH]c12 + [H] (hydrogen atom); 414.6
- C-H: COC(=O)c1[c]ccc2cc(C)[nH]c12 + [H] (hydrogen atom); 477.0
- C-H: COC(=O)c1c[c]cc2cc(C)[nH]c12 + [H] (hydrogen atom); 473.9
- C-H: COC(=O)c1cc[c]c2cc(C)[nH]c12 + [H] (hydrogen atom); 472.1
- C-H: COC(=O)c1cccc2[c]c(C)[nH]c12 + [H] (hydrogen atom); 502.3
- C-H: [CH2]c1cc2cccc(C(=O)OC)c2[nH]1 + [H] (hydrogen atom); 364.6
- N-H: COC(=O)c1cccc2c1[N]C(C)=C2 + [H] (hydrogen atom); 417.5